Calculated bond dissociation enthalpy by substituent (gas phase, 298.15 K, from a machine-learned potential, ±2 kJ/mol):

substituent: molecule | product | bond dissociation enthalpy (kJ/mol)
- aminomethyl: CC(=O)CC(C)(C)CN | [CH2]C(C)(CN)CC(C)=O + [H] | 426
- ethyl: CCC(C)(C)CC(C)=O | [CH2]C(C)(CC)CC(C)=O + [H] | 427
- hydroxymethyl: CC(=O)CC(C)(C)CO | [CH2]C(C)(CO)CC(C)=O + [H] | 427
- formyl: CC(=O)CC(C)(C)C=O | [CH2]C(C)(C=O)CC(C)=O + [H] | 427
- nitro: CC(=O)CC(C)(C)[N+](=O)[O-] | [CH2]C(C)(CC(C)=O)[N+](=O)[O-] + [H] | 431

- carbamoyl: CC(=O)OCC(=O)C(=O)CC(N)=O | [CH2]OC(C)=O + NC(=O)CC(=O)[C]=O | 335
- ethynyl: C#CCC(=O)C(=O)COC(C)=O | C#CCC(=O)[C]=O + [CH2]OC(C)=O | 338
- dihydroxyboryl: CC(=O)OCC(=O)C(=O)CB(O)O | [CH2]OC(C)=O + O=[C]C(=O)CB(O)O | 342
- H: CC(=O)OCC(=O)C(C)=O | [CH2]OC(C)=O + CC(=O)[C]=O | 342
- silyl: CC(=O)OCC(=O)C(=O)C[SiH3] | [CH2]OC(C)=O + O=[C]C(=O)C[SiH3] | 343

- bromo: CN(C)C(C#N)CBr | CN(C)[CH]C#N + [CH2]Br | 293
- silyl: CN(C)C(C#N)C[SiH3] | CN(C)[CH]C#N + [CH2][SiH3] | 296
- H: CC(C#N)N(C)C | [CH3] + CN(C)[CH]C#N | 305
- 2-oxopropyl: CC(=O)CCC(C#N)N(C)C | [CH2]CC(C)=O + CN(C)[CH]C#N | 309
- difluoromethyl: CN(C)C(C#N)CC(F)F | CN(C)[CH]C#N + [CH2]C(F)F | 310